## Effects of one substituent (calculated, isolated molecules, 298.15 K, from a machine-learned potential, ±0.6 kcal/mol)

### Bond dissociation enthalpy

| substituent | molecule | product | bond dissociation enthalpy (kcal/mol) |
| --- | --- | --- | --- |
| acetyl | CCCNS(=O)(=O)c1cccc(C(C)=O)c1 | CCCNS(=O)(=O)c1[c]ccc(C(C)=O)c1 + [H] | 114.3 |
| aminomethyl | CCCNS(=O)(=O)c1cccc(CN)c1 | CCCNS(=O)(=O)c1[c]ccc(CN)c1 + [H] | 114.4 |
| hydroxymethyl | CCCNS(=O)(=O)c1cccc(CO)c1 | CCCNS(=O)(=O)c1[c]ccc(CO)c1 + [H] | 114.4 |
| carbamoyl | CCCNS(=O)(=O)c1cccc(C(N)=O)c1 | CCCNS(=O)(=O)c1[c]ccc(C(N)=O)c1 + [H] | 114.5 |
| methyl | CCCNS(=O)(=O)c1cccc(C)c1 | CCCNS(=O)(=O)c1[c]ccc(C)c1 + [H] | 114.5 |
| tert-butyl | CCCNS(=O)(=O)c1cccc(C(C)(C)C)c1 | CCCNS(=O)(=O)c1[c]ccc(C(C)(C)C)c1 + [H] | 114.6 |
| isopropyl | CCCNS(=O)(=O)c1cccc(C(C)C)c1 | CCCNS(=O)(=O)c1[c]ccc(C(C)C)c1 + [H] | 114.6 |
| acetamido | CCCNS(=O)(=O)c1cccc(NC(C)=O)c1 | CCCNS(=O)(=O)c1[c]ccc(NC(C)=O)c1 + [H] | 114.7 |
| trifluoromethyl | CCCNS(=O)(=O)c1cccc(C(F)(F)F)c1 | CCCNS(=O)(=O)c1[c]ccc(C(F)(F)F)c1 + [H] | 114.8 |
| cyano | CCCNS(=O)(=O)c1cccc(C#N)c1 | CCCNS(=O)(=O)c1[c]ccc(C#N)c1 + [H] | 114.8 |
| bromo | CCCNS(=O)(=O)c1cccc(Br)c1 | CCCNS(=O)(=O)c1[c]ccc(Br)c1 + [H] | 115.0 |
| chloro | CCCNS(=O)(=O)c1cccc(Cl)c1 | CCCNS(=O)(=O)c1[c]ccc(Cl)c1 + [H] | 115.0 |
| nitro | CCCNS(=O)(=O)c1cccc([N+](=O)[O-])c1 | CCCNS(=O)(=O)c1[c]ccc([N+](=O)[O-])c1 + [H] | 115.0 |
| cyclopropyl | CCCNS(=O)(=O)c1cccc(C2CC2)c1 | CCCNS(=O)(=O)c1[c]ccc(C2CC2)c1 + [H] | 115.1 |
| methoxy | CCCNS(=O)(=O)c1cccc(OC)c1 | CCCNS(=O)(=O)c1[c]ccc(OC)c1 + [H] | 115.2 |
| hydroxy | CCCNS(=O)(=O)c1cccc(O)c1 | CCCNS(=O)(=O)c1[c]ccc(O)c1 + [H] | 115.2 |
| amino | CCCNS(=O)(=O)c1cccc(N)c1 | CCCNS(=O)(=O)c1[c]ccc(N)c1 + [H] | 115.3 |
| dimethylamino | CCCNS(=O)(=O)c1cccc(N(C)C)c1 | CCCNS(=O)(=O)c1[c]ccc(N(C)C)c1 + [H] | 115.3 |
| fluoro | CCCNS(=O)(=O)c1cccc(F)c1 | CCCNS(=O)(=O)c1[c]ccc(F)c1 + [H] | 115.3 |
| acetoxy | CCCNS(=O)(=O)c1cccc(OC(C)=O)c1 | CCCNS(=O)(=O)c1[c]ccc(OC(C)=O)c1 + [H] | 115.4 |

| substituent | molecule | product | bond dissociation enthalpy (kcal/mol) |
| --- | --- | --- | --- |
| hydroxymethyl | O=C(CC(F)(F)F)c1cccc(CO)c1 | O=C(CC(F)(F)F)c1[c]ccc(CO)c1 + [H] | 111.8 |
| ethyl | CCc1cccc(C(=O)CC(F)(F)F)c1 | CCc1cc[c]c(C(=O)CC(F)(F)F)c1 + [H] | 111.9 |
| tert-butyl | CC(C)(C)c1cccc(C(=O)CC(F)(F)F)c1 | CC(C)(C)c1cc[c]c(C(=O)CC(F)(F)F)c1 + [H] | 111.9 |
| carbamoyl | NC(=O)c1cccc(C(=O)CC(F)(F)F)c1 | NC(=O)c1cc[c]c(C(=O)CC(F)(F)F)c1 + [H] | 111.9 |
| acetyl | CC(=O)c1cccc(C(=O)CC(F)(F)F)c1 | CC(=O)c1cc[c]c(C(=O)CC(F)(F)F)c1 + [H] | 112.0 |
| vinyl | C=Cc1cccc(C(=O)CC(F)(F)F)c1 | C=Cc1cc[c]c(C(=O)CC(F)(F)F)c1 + [H] | 112.0 |
| cyclopropyl | O=C(CC(F)(F)F)c1cccc(C2CC2)c1 | O=C(CC(F)(F)F)c1[c]ccc(C2CC2)c1 + [H] | 112.1 |
| formyl | O=Cc1cccc(C(=O)CC(F)(F)F)c1 | O=Cc1cc[c]c(C(=O)CC(F)(F)F)c1 + [H] | 112.2 |
| ethynyl | C#Cc1cccc(C(=O)CC(F)(F)F)c1 | C#Cc1cc[c]c(C(=O)CC(F)(F)F)c1 + [H] | 112.3 |
| methylthio | CSc1cccc(C(=O)CC(F)(F)F)c1 | CSc1cc[c]c(C(=O)CC(F)(F)F)c1 + [H] | 112.4 |
| mercapto | O=C(CC(F)(F)F)c1cccc(S)c1 | O=C(CC(F)(F)F)c1[c]ccc(S)c1 + [H] | 112.4 |
| bromo | O=C(CC(F)(F)F)c1cccc(Br)c1 | O=C(CC(F)(F)F)c1[c]ccc(Br)c1 + [H] | 112.4 |
| chloro | O=C(CC(F)(F)F)c1cccc(Cl)c1 | O=C(CC(F)(F)F)c1[c]ccc(Cl)c1 + [H] | 112.5 |
| carboxy | O=C(O)c1cccc(C(=O)CC(F)(F)F)c1 | O=C(CC(F)(F)F)c1[c]ccc(C(=O)O)c1 + [H] | 112.5 |
| trifluoromethyl | O=C(CC(F)(F)F)c1cccc(C(F)(F)F)c1 | O=C(CC(F)(F)F)c1[c]ccc(C(F)(F)F)c1 + [H] | 112.6 |
| acetoxy | CC(=O)Oc1cccc(C(=O)CC(F)(F)F)c1 | CC(=O)Oc1cc[c]c(C(=O)CC(F)(F)F)c1 + [H] | 112.7 |
| fluoro | O=C(CC(F)(F)F)c1cccc(F)c1 | O=C(CC(F)(F)F)c1[c]ccc(F)c1 + [H] | 112.7 |
| amino | Nc1cccc(C(=O)CC(F)(F)F)c1 | Nc1cc[c]c(C(=O)CC(F)(F)F)c1 + [H] | 112.7 |
| hydroxy | O=C(CC(F)(F)F)c1cccc(O)c1 | O=C(CC(F)(F)F)c1[c]ccc(O)c1 + [H] | 112.8 |
| methylsulfonyl | CS(=O)(=O)c1cccc(C(=O)CC(F)(F)F)c1 | CS(=O)(=O)c1cc[c]c(C(=O)CC(F)(F)F)c1 + [H] | 113.1 |

### Hydrolysis of the C(=O)-O bond with O

| substituent | molecule | product | reaction enthalpy (kcal/mol) |
| --- | --- | --- | --- |
| aminomethyl | CSCOC(=O)C(O)CN | CSCO + NCC(O)C(=O)O | -0.8 |
| carbamoyl | CSCOC(=O)C(O)C(N)=O | CSCO + NC(=O)C(O)C(=O)O | -0.6 |
| carboxy | CSCOC(=O)C(O)C(=O)O | CSCO + O=C(O)C(O)C(=O)O | 0.3 |
| dimethylamino | CSCOC(=O)C(O)N(C)C | CN(C)C(O)C(=O)O + CSCO | 0.3 |
| formyl | CSCOC(=O)C(O)C=O | CSCO + O=CC(O)C(=O)O | 0.5 |
| acetyl | CSCOC(=O)C(O)C(C)=O | CC(=O)C(O)C(=O)O + CSCO | 0.6 |
| cyclopropyl | CSCOC(=O)C(O)C1CC1 | CSCO + O=C(O)C(O)C1CC1 | 1.8 |
| isopropyl | CSCOC(=O)C(O)C(C)C | CC(C)C(O)C(=O)O + CSCO | 1.9 |
| H | CSCOC(=O)CO | CSCO + O=C(O)CO | 2.0 |
| ethyl | CCC(O)C(=O)OCSC | CCC(O)C(=O)O + CSCO | 2.2 |
| methyl | CSCOC(=O)C(C)O | CC(O)C(=O)O + CSCO | 2.3 |
| tert-butyl | CSCOC(=O)C(O)C(C)(C)C | CC(C)(C)C(O)C(=O)O + CSCO | 2.3 |
| mercapto | CSCOC(=O)C(O)S | CSCO + O=C(O)C(O)S | 2.3 |
| hydroxymethyl | CSCOC(=O)C(O)CO | CSCO + O=C(O)C(O)CO | 2.5 |
| chloro | CSCOC(=O)C(O)Cl | CSCO + O=C(O)C(O)Cl | 2.6 |
| hydroxy | CSCOC(=O)C(O)O | CSCO + O=C(O)C(O)O | 3.1 |
| trifluoromethyl | CSCOC(=O)C(O)C(F)(F)F | CSCO + O=C(O)C(O)C(F)(F)F | 3.4 |
| bromo | CSCOC(=O)C(O)Br | CSCO + O=C(O)C(O)Br | 3.6 |
| cyano | CSCOC(=O)C(O)C#N | CSCO + N#CC(O)C(=O)O | 3.9 |
| nitro | CSCOC(=O)C(O)[N+](=O)[O-] | CSCO + O=C(O)C(O)[N+](=O)[O-] | 4.2 |